Bond strengths (calculated, gas phase, 298.15 K, machine-learned potential, ±1.9 kJ/mol)

CCOc1ncsc1F:

bond: radicals formed | bond dissociation enthalpy (kJ/mol)
- C-O: [CH2]C + [O]c1ncsc1F | 258.7
- C-C: [CH3] + [CH2]Oc1ncsc1F | 375.0
- C-H: C[CH]Oc1ncsc1F + [H] | 406.2
- C-H: [CH2]COc1ncsc1F + [H] | 431.1
- C-O: CC[O] + Fc1[c]ncs1 | 435.9
- C-H: CCOc1n[c]sc1F + [H] | 464.7
- C-F: CCOc1[c]scn1 + [F] | 508.6

CCC1CCN=N1:

- C-C: [CH2]C + [CH]1CCN=N1 | 317.2
- C-H: CC[C]1CCN=N1 + [H] | 346.1
- C-H: CCC1C[CH]N=N1 + [H] | 360.5
- C-C: [CH3] + [CH2]C1CCN=N1 | 376.7
- C-H: CCC1[CH]CN=N1 + [H] | 411.4
- C-H: C[CH]C1CCN=N1 + [H] | 411.9
- C-H: [CH2]CC1CCN=N1 + [H] | 424.9

CC(O)Br:

- C-Br: C[CH]O + [Br] | 291.9
- C-C: [CH3] + O[CH]Br | 373.7
- C-H: C[C](O)Br + [H] | 397.5
- C-O: C[CH]Br + [OH] | 404.6
- C-H: [CH2]C(O)Br + [H] | 419.7
- O-H: CC([O])Br + [H] | 444.2

C=CCCC=CCCl:

- C-C: [CH2]C=C + [CH2]C=CCCl | 251.1
- C-Cl: [CH2]C=CCCC=C + [Cl] | 292.1
- C-H: C=CC[CH]C=CCCl + [H] | 356.4
- C-H: C=C[CH]CC=CCCl + [H] | 358.0
- C-H: C=CCCC=C[CH]Cl + [H] | 358.8
- C-C: [CH]=CCCC=C + [CH2]Cl | 416.4
- C-C: [CH]=C + [CH2]CC=CCCl | 420.7
- C-C: [CH2]CC=C + [CH]=CCCl | 426.6
- C-H: C=[C]CCC=CCCl + [H] | 450.9
- C-H: C=CCC[C]=CCCl + [H] | 454.3
- C-H: C=CCCC=[C]CCl + [H] | 455.0
- C-H: [CH]=CCCC=CCCl + [H] | 464.4

CN(C)C(=O)CC(F)F:

- C-C: CN(C)[C]=O + [CH2]C(F)F | 361.3
- C-N: [CH3] + C[N]C(=O)CC(F)F | 372.6
- C-C: [CH2]C(=O)N(C)C + F[CH]F | 384.5
- C-N: C[N]C + O=[C]CC(F)F | 385.9
- C-H: [CH2]N(C)C(=O)CC(F)F + [H] | 385.9
- C-H: CN(C)C(=O)[CH]C(F)F + [H] | 410.9
- C-H: CN(C)C(=O)C[C](F)F + [H] | 431.2
- C-F: CN(C)C(=O)C[CH]F + [F] | 508.4

[N-]=[N+]=NCC[N+](=O)[O-]:

- C-N: [CH2]CN=[N+]=[N-] + O=[N+][O-] | 255.5
- C-N: [N]=[N+]=[N-] + [CH2]C[N+](=O)[O-] | 300.6
- C-C: [CH2]N=[N+]=[N-] + [CH2][N+](=O)[O-] | 338.4
- C-H: [N-]=[N+]=N[CH]C[N+](=O)[O-] + [H] | 379.1
- C-H: [N-]=[N+]=NC[CH][N+](=O)[O-] + [H] | 412.2

NC1C=CNC=C1:

- C-N: [NH2] + [CH]1C=CNC=C1 | 252.1
- C-H: N[C]1C=CNC=C1 + [H] | 305.6
- N-H: NC1C=C[N]C=C1 + [H] | 351.1
- N-H: [NH]C1C=CNC=C1 + [H] | 422.9
- C-H: NC1C=[C]NC=C1 + [H] | 469.5
- C-H: NC1[C]=CNC=C1 + [H] | 473.3